# Conformers of N#CC/C=C\C=C=O, computed (isolated molecules, atoms numbered as in the SMILES, hydrogens last, ±0.1 kcal/mol)

conformer: shape, relative energy (kcal/mol)
- 1: C2-C3-C4-C5 -116°; C4-C5-C6-C7 -179°, 0.00
- 2: C2-C3-C4-C5 149°; C4-C5-C6-C7 32°, 1.18